# Bond strengths of CCCN(C)C(=O)CN(C)C, calculated (gas phase, 298.15 K, machine-learned potential, ±0.5 kcal/mol)

bond: radicals formed, bond dissociation enthalpy (kcal/mol)
C-N: [CH2]C(=O)N(C)CCC + C[N]C, 76.2
C-C: CCCN(C)[C]=O + [CH2]N(C)C, 76.6
C-N: CCCN(C)C(=O)C[N]C + [CH3] (methyl radical), 79.0
C-C: [CH2]C (ethyl radical) + [CH2]N(C)C(=O)CN(C)C, 82.0
C-H: CCCN(C)C(=O)[CH]N(C)C + [H] (hydrogen atom), 84.6
C-N: CCC[N]C + CN(C)C[C]=O, 89.5
C-N: CCC[N]C(=O)CN(C)C + [CH3] (methyl radical), 89.5
C-C: [CH3] (methyl radical) + [CH2]CN(C)C(=O)CN(C)C, 90.6
C-N: [CH2]CC + C[N]C(=O)CN(C)C, 90.8
C-H: [CH2]N(CCC)C(=O)CN(C)C + [H] (hydrogen atom), 92.5
C-H: [CH2]N(C)CC(=O)N(C)CCC + [H] (hydrogen atom), 92.7
C-H: CC[CH]N(C)C(=O)CN(C)C + [H] (hydrogen atom), 94.2
C-H: C[CH]CN(C)C(=O)CN(C)C + [H] (hydrogen atom), 98.9
C-H: [CH2]CCN(C)C(=O)CN(C)C + [H] (hydrogen atom), 101.5